Conformers, computed (gas phase, atoms numbered as in the SMILES, hydrogens last, from a machine-learned potential, ±0.4 kJ/mol):

**CO[C@@H]1CC[C@]2(O)NSC[C@@H]2NC1**

conformer  shape                                 energy above the lowest (kJ/mol)
1          C1-O2-C3-C4 -67°; C5-C6-O7-H22 -84°   0.00
2          C1-O2-C3-C4 -157°; C5-C6-O7-H22 -82°  3.94
3          C1-O2-C3-C4 -71°; C5-C6-O7-H22 -83°   3.96
4          C1-O2-C3-C4 -156°; C5-C6-O7-H22 37°   6.24
5          C1-O2-C3-C4 75°; C5-C6-O7-H22 -171°   15.45

**CO[C@@H]1CC[C@]2(O)NSC[C@H]2NC1**

conformer  shape                                                                   energy above the lowest (kJ/mol)
1          C1-O2-C3-C4 -154°; C5-C6-O7-H22 -162°; hydrogen bond N12-H···O7 2.28 Å  0.00
2          C1-O2-C3-C4 -68°; C5-C6-O7-H22 -35°; hydrogen bond N12-H···O7 2.20 Å    1.89
3          C1-O2-C3-C4 -152°; C5-C6-O7-H22 -161°                                   6.25
4          C1-O2-C3-C4 -66°; C5-C6-O7-H22 -162°                                    6.67
5          C1-O2-C3-C4 -175°; C5-C6-O7-H22 -87°                                    8.96

**C[C@@H](CO)CS(C)(=O)=O**

conformer  shape                                                                                                     energy above the lowest (kJ/mol)
1          C1-C2-C3-O4 71°; C2-C3-O4-H16 89°; C1-C2-C5-S6 -176°; C2-C5-S6-C7 -169°; hydrogen bond O4-H···O8 2.08 Å   0.00
2          C1-C2-C3-O4 -162°; C2-C3-O4-H16 -81°; C1-C2-C5-S6 179°; C2-C5-S6-C7 -50°; hydrogen bond O4-H···O9 1.90 Å  1.83
3          C1-C2-C3-O4 178°; C2-C3-O4-H16 -88°; C1-C2-C5-S6 -76°; C2-C5-S6-C7 173°; hydrogen bond O4-H···O8 2.03 Å   3.42
4          C1-C2-C3-O4 168°; C2-C3-O4-H16 38°; C1-C2-C5-S6 131°; C2-C5-S6-C7 169°; hydrogen bond O4-H···O9 2.02 Å    7.21
5          C1-C2-C3-O4 -178°; C2-C3-O4-H16 68°; C1-C2-C5-S6 76°; C2-C5-S6-C7 169°                                    9.19

**CS[C@@H](CN)C[S@@](C)=O**

conformer  shape                                                                                                                       energy above the lowest (kJ/mol)
1          C1-S2-C3-C4 74°; S2-C3-C4-N5 64°; C3-C4-N5-H16 -67°; S2-C3-C6-S7 172°; C3-C6-S7-C8 -172°                                    0.00
2          C1-S2-C3-C4 157°; S2-C3-C4-N5 178°; C3-C4-N5-H16 -87°; S2-C3-C6-S7 -70°; C3-C6-S7-C8 171°; hydrogen bond N5-H···O9 2.16 Å   1.90
3          C1-S2-C3-C4 157°; S2-C3-C4-N5 -68°; C3-C4-N5-H16 53°; S2-C3-C6-S7 165°; C3-C6-S7-C8 -174°                                   3.89
4          C1-S2-C3-C4 -44°; S2-C3-C4-N5 -178°; C3-C4-N5-H16 -88°; S2-C3-C6-S7 -74°; C3-C6-S7-C8 176°; hydrogen bond N5-H···O9 2.23 Å  4.71
5          C1-S2-C3-C4 66°; S2-C3-C4-N5 60°; C3-C4-N5-H16 -66°; S2-C3-C6-S7 143°; C3-C6-S7-C8 -75°                                     5.18

**CS[C@@H](CN)C[S@](C)=O**

conformer  shape                                                                                                                     energy above the lowest (kJ/mol)
1          C1-S2-C3-C4 82°; S2-C3-C4-N5 65°; C3-C4-N5-H16 177°; S2-C3-C6-S7 70°; C3-C6-S7-C8 165°                                    0.00
2          C1-S2-C3-C4 -77°; S2-C3-C4-N5 78°; C3-C4-N5-H16 86°; S2-C3-C6-S7 174°; C3-C6-S7-C8 -172°; hydrogen bond N5-H···O9 2.19 Å  1.62
3          C1-S2-C3-C4 67°; S2-C3-C4-N5 60°; C3-C4-N5-H16 173°; S2-C3-C6-S7 149°; C3-C6-S7-C8 172°                                   3.70
4          C1-S2-C3-C4 73°; S2-C3-C4-N5 65°; C3-C4-N5-H16 -178°; S2-C3-C6-S7 168°; C3-C6-S7-C8 96°                                   4.19
5          C1-S2-C3-C4 -64°; S2-C3-C4-N5 -61°; C3-C4-N5-H16 63°; S2-C3-C6-S7 165°; C3-C6-S7-C8 -172°                                 7.07

**ClCC1=C[C@@H](c2ccccc2)C1**

conformer  shape                                energy above the lowest (kJ/mol)
1          Cl1-C2-C3-C4 -120°; C4-C5-C6-C7 46°  0.00
2          Cl1-C2-C3-C4 118°; C4-C5-C6-C7 38°   0.96